## Calculated molecules in contact (isolated molecules, best geometry found, against the relaxed molecules far apart, machine-learned potential, ±0.4 kJ/mol)

| pair | energy gained on contact (kJ/mol) | closest contact |
| --- | --- | --- |
| guanidinium, NC(N)=[NH2+] with fluorobenzene, Fc1ccccc1 | 54.2 | H···F 1.96 Å |

22
NC(N)=[NH2+] and Fc1ccccc1, energy gained on contact 54.2 kJ/mol
N 0.884 2.258 0.215
C -0.230 2.212 -0.502
N -0.632 3.293 -1.165
N -0.944 1.098 -0.562
H 1.213 1.463 0.743
H 1.453 3.084 0.218
H -1.451 3.272 -1.743
H -0.134 4.161 -1.093
H -1.813 1.072 -1.061
H -0.642 0.259 -0.088
F 1.922 -0.154 1.589
C 1.062 -1.034 1.012
C 1.389 -1.554 -0.227
C 0.470 -2.402 -0.839
C -0.735 -2.706 -0.212
C -1.026 -2.172 1.041
C -0.119 -1.321 1.671
H 2.334 -1.306 -0.687
H 0.703 -2.831 -1.803
H -1.440 -3.369 -0.691
H -1.952 -2.422 1.537
H -0.311 -0.902 2.648